## Computed conformers (isolated molecules, atoms numbered as in the SMILES, hydrogens last, from a machine-learned potential, ±0.004 eV)

### N#C[C@@H]1[C@H]2CCC[C@@H]12

conformer: shape; ΔE (eV)
1: differs in other angles; 0.000
2: differs in other angles; 0.158

### N[C@@H]1[C@H]2CCC[C@@H]12

1: H8-N1-C2-C3 -87°; 0.000
2: H8-N1-C2-C3 141°; 0.075
3: H8-N1-C2-C3 -86°; 0.119
4: H8-N1-C2-C3 140°; 0.196